**Conformers of C#C/C=C\C=N/CCO (calculated, isolated molecules, atoms numbered as in the SMILES, hydrogens last, ±0.1 kcal/mol)**

conformer: shape | relative energy (kcal/mol)
1: C3-C4-C5-N6 -179°; C5-N6-C7-C8 170°; N6-C7-C8-O9 56°; C7-C8-O9-H18 -50°; hydrogen bond O9-H···N6 2.27 Å | 0.00
2: C3-C4-C5-N6 176°; C5-N6-C7-C8 103°; N6-C7-C8-O9 -66°; C7-C8-O9-H18 70° | 0.96
3: C3-C4-C5-N6 175°; C5-N6-C7-C8 97°; N6-C7-C8-O9 -73°; C7-C8-O9-H18 165° | 2.04